**Heats of reaction, computed (isolated molecules, 298.15 K, ±0.02 eV)**

{"reaction": "C=Cc1ccc(C=O)[nH]1 + [H][H] (hydrogen) → C=Cc1ccc(CO)[nH]1", "delta_h_ev": -0.477, "gibbs_energy_of_reaction_ev": -0.122}
{"reaction": "C=Cc1ccc(N)[nH]1 + Br (hydrogen bromide) → Nc1ccc(CCBr)[nH]1", "delta_h_ev": -0.581, "gibbs_energy_of_reaction_ev": -0.136}
{"reaction": "CC(=O)Nc1ccc(-c2ccccc2)[nH]1 + ClCl (chlorine) → CC(=O)Nc1ccc(-c2ccccc2Cl)[nH]1 + Cl (hydrogen chloride)", "delta_h_ev": -1.209, "gibbs_energy_of_reaction_ev": -1.172}